**Geometry and vibrations, computed (isolated molecules, Å, at the energy minimum)**

**C=C[C@H](C#N)O/C=C/OC, C7H9NO2**

Frequencies (harmonic, cm-1): 44, 53, 79, 84, 170, 202, 242, 246, 270, 350, 372, 412, 447, 520, 608, 638, 717, 805, 887, 945, 962, 982, 1006, 1012, 1054, 1164, 1184, 1192, 1218, 1262, 1303, 1320, 1332, 1338, 1354, 1466, 1479, 1504, 1517, 1700, 1718, 2285, 3022, 3035, 3089, 3153, 3165, 3189, 3192, 3218, 3249
Zero-point energy: 393 kJ/mol
Entropy at 298.15 K (vibrations below 60 cm^-1 counted as 60): 436.8 J/(mol K)
Rotational constants (GHz): 2.391, 0.651, 0.536

19
C=C[C@H](C#N)O/C=C/OC
H 2.4467 1.3247 -1.7941
C 1.4597 1.3071 0.8306
H -0.2534 1.5970 -0.3322
H 1.5584 3.2263 -3.0748
O -2.0109 -2.4117 0.5972
C 0.7268 1.1247 -0.4453
H -1.5527 -1.5893 -1.1954
O 0.5772 -0.2537 -0.7317
H -1.6961 -1.5016 2.4310
N 2.0266 1.4343 1.8302
H -0.6402 -2.8904 2.0739
C 1.4793 1.7568 -1.5749
C 0.9957 2.7827 -2.2675
C -1.6486 -2.4871 1.9640
H 0.2491 -0.9194 1.2330
H 0.0268 3.2071 -2.0412
C -0.1498 -0.9390 0.2280
H -2.3641 -3.1518 2.4344
C -1.2306 -1.6167 -0.1651

**C=C[C@H](C#N)O/C=C\OC, C7H9NO2**

Frequencies (harmonic, cm-1): 57, 74, 87, 124, 148, 168, 196, 218, 264, 330, 391, 414, 530, 576, 610, 663, 771, 808, 887, 900, 947, 968, 994, 1009, 1034, 1117, 1135, 1164, 1189, 1244, 1319, 1330, 1352, 1375, 1415, 1459, 1487, 1500, 1514, 1700, 1735, 2293, 3024, 3075, 3100, 3155, 3158, 3161, 3187, 3237, 3250
Zero-point energy: 394 kJ/mol
Entropy at 298.15 K (vibrations below 60 cm^-1 counted as 60): 432.1 J/(mol K)
Rotational constants (GHz): 2.258, 0.939, 0.763

19
C=C[C@H](C#N)O/C=C\OC
O -0.8451 -0.1372 -1.4055
H -3.3343 2.9438 0.2870
C 0.2076 -0.9711 -1.6554
C -2.2673 1.1812 -0.0922
H 2.6714 -0.4485 0.9560
C -0.9962 0.3856 -0.0917
H 2.9056 -2.2140 0.8152
H 1.8340 -2.1945 -1.2354
H -1.5198 3.0120 0.6402
H -3.1275 0.6238 -0.4388
C 1.0435 -1.5839 -0.8147
H -1.0613 -0.4338 0.6252
H 2.0765 -1.5347 2.2348
C 2.2370 -1.4258 1.1672
C 0.1745 1.1993 0.2865
O 0.9619 -1.5455 0.5466
N 1.0925 1.8328 0.5899
C -2.3763 2.4464 0.2993
H 0.3233 -1.1357 -2.7143

**C=C[C@H](C#N)O/C=C\Oc1ccccc1, C12H11NO2**

Frequencies (harmonic, cm-1): 25, 36, 45, 75, 84, 142, 159, 180, 202, 246, 286, 357, 408, 418, 422, 488, 510, 550, 595, 622, 624, 663, 701, 764, 770, 782, 838, 877, 893, 906, 916, 964, 969, 980, 1000, 1002, 1017, 1020, 1043, 1064, 1099, 1136, 1168, 1174, 1188, 1257, 1318, 1321, 1328, 1350, 1354, 1376, 1415, 1459, 1492, 1530, 1642, 1649, 1700, 1735, 2294, 3078, 3155, 3186, 3187, 3190, 3195, 3205, 3211, 3216, 3233, 3251
Zero-point energy: 531 kJ/mol
Entropy at 298.15 K (vibrations below 60 cm^-1 counted as 60): 496.4 J/(mol K)
Rotational constants (GHz): 1.233, 0.340, 0.317

26
C=C[C@H](C#N)O/C=C\Oc1ccccc1
C 2.9512 -2.2900 -0.3345
H -1.2563 1.2184 -2.5823
H -2.3344 -1.3535 0.5233
C -0.5612 -2.4542 0.5822
C -1.4687 1.6264 -1.6049
O 0.7439 -2.7458 0.3100
H 1.2209 -1.2451 -1.0298
H -2.2097 2.9960 1.9283
H -1.0113 -3.2112 1.2043
H -2.4678 4.4659 -0.0452
H -1.4479 0.6593 1.6504
C 4.0808 -1.8633 0.2202
C 1.6246 -0.6159 0.9099
C -1.8744 2.9431 -1.4402
C -2.1520 3.4405 -0.1697
H 2.9418 -3.1256 -1.0219
C -1.5969 1.2932 0.7888
H -1.9798 3.5796 -2.3070
C -2.0110 2.6139 0.9373
C 1.5989 -1.6844 -0.1062
C -1.3379 0.8117 -0.4868
H 4.0964 -1.0326 0.9123
O -0.8976 -0.4761 -0.7149
C -1.3120 -1.4284 0.1797
H 5.0206 -2.3409 -0.0123
N 1.6397 0.2191 1.7089

**C=C[C@H](C#N)O/C=C/[N+](=O)[O-], C6H6N2O3**

Frequencies (harmonic, cm-1): 51, 55, 75, 129, 156, 164, 212, 252, 284, 348, 409, 523, 533, 574, 626, 673, 728, 787, 817, 903, 980, 990, 992, 1002, 1022, 1030, 1136, 1243, 1287, 1321, 1325, 1350, 1375, 1397, 1460, 1584, 1694, 1700, 2298, 3028, 3159, 3191, 3238, 3256, 3274
Zero-point energy: 315 kJ/mol
Entropy at 298.15 K (vibrations below 60 cm^-1 counted as 60): 435.2 J/(mol K)
Rotational constants (GHz): 2.670, 0.530, 0.472

17
C=C[C@H](C#N)O/C=C/[N+](=O)[O-]
H -0.7399 -2.5085 -0.1756
C -0.7059 -1.4302 -0.1966
O -4.0498 -0.7375 -0.7773
H 3.9527 1.6322 0.4227
H 0.1995 0.8227 -0.9979
N -3.0620 -1.4337 -0.5840
O 0.5365 -0.9541 -0.0205
C 0.7177 0.4600 -0.1044
C 2.1906 0.7090 -0.2306
C -1.8210 -0.7190 -0.3846
H 2.4410 1.9901 1.4260
O -3.0595 -2.6567 -0.5540
C 0.1288 1.1280 1.0686
H 2.6494 0.2024 -1.0689
C 2.8961 1.4843 0.5857
N -0.3293 1.6626 1.9848
H -1.9449 0.3485 -0.3934

**C=C[C@H](C#N)O/C=C/c1ccc(C#N)cc1, C13H10N2O**

Frequencies (harmonic, cm-1): 31, 35, 54, 72, 105, 126, 147, 163, 186, 205, 262, 274, 332, 386, 408, 418, 448, 478, 545, 553, 558, 585, 626, 657, 672, 734, 768, 817, 850, 864, 884, 910, 958, 974, 976, 989, 996, 1006, 1027, 1038, 1130, 1136, 1185, 1200, 1226, 1262, 1304, 1320, 1331, 1336, 1355, 1368, 1377, 1442, 1459, 1548, 1602, 1658, 1692, 1700, 2279, 2294, 3017, 3158, 3186, 3189, 3190, 3191, 3210, 3211, 3214, 3255
Zero-point energy: 515 kJ/mol
Entropy at 298.15 K (vibrations below 60 cm^-1 counted as 60): 513.9 J/(mol K)
Rotational constants (GHz): 2.078, 0.184, 0.172

26
C=C[C@H](C#N)O/C=C/c1ccc(C#N)cc1
C 0.6865 0.5455 -2.2885
C -0.0930 -0.0729 0.0213
O -1.4200 1.4166 1.3942
C 2.5225 -1.5444 -2.2301
H -3.9016 1.1385 4.9090
C -1.8459 0.3388 2.2115
H -0.2241 -0.9311 0.6660
H -2.2329 0.3429 4.9589
C 0.7581 -0.2742 -1.1556
H -2.1913 -0.4775 1.5677
N 4.0260 -1.0944 -5.3658
H 1.4681 0.9790 -4.2381
C -0.7333 -0.1783 3.0311
C 3.3237 -0.9203 -4.4612
C 1.5296 0.3423 -3.3677
C 1.6789 -1.3273 -1.1525
H -0.0487 1.3364 -2.3378
C -3.0384 0.7688 4.3770
H 1.7410 -1.9739 -0.2876
C -0.6186 1.1164 0.3378
H -3.7904 1.2745 2.4761
N 0.1268 -0.5942 3.6816
H 3.2346 -2.3563 -2.2153
C 2.4550 -0.7039 -3.3419
H -0.4294 2.0081 -0.2416
C -2.9833 0.8409 3.0514

**C=C[C@H](C#N)O/C=C/c1ccc(F)cc1, C12H10FNO**

Frequencies (harmonic, cm-1): 24, 36, 59, 87, 105, 142, 178, 186, 217, 264, 290, 366, 394, 415, 421, 437, 473, 524, 556, 599, 634, 648, 675, 723, 814, 816, 827, 857, 886, 908, 950, 960, 972, 974, 995, 1008, 1029, 1033, 1114, 1136, 1176, 1185, 1254, 1270, 1304, 1320, 1324, 1336, 1351, 1367, 1375, 1445, 1458, 1553, 1636, 1658, 1697, 1700, 2294, 3016, 3158, 3182, 3186, 3188, 3191, 3214, 3216, 3217, 3254
Zero-point energy: 498 kJ/mol
Entropy at 298.15 K (vibrations below 60 cm^-1 counted as 60): 494.0 J/(mol K)
Rotational constants (GHz): 2.083, 0.212, 0.205

25
C=C[C@H](C#N)O/C=C/c1ccc(F)cc1
C -2.3763 0.4553 1.1868
C -3.2926 0.3324 2.2239
H -4.2525 0.8258 2.1943
H 3.5727 1.6776 -3.3451
C 0.7583 -0.8993 -0.1879
C 1.5421 0.2465 -2.1112
C 3.3415 0.7222 -3.7953
C -1.1363 -0.1878 1.2292
F -3.8272 -0.5699 4.3250
H 0.9294 -1.7941 0.3921
C -0.2132 -0.0271 0.0978
H 0.1446 -1.4203 2.4454
H -1.4935 -1.6678 4.2832
H 3.9046 0.4286 -4.6680
C 1.9291 1.5211 -1.4752
N 2.2390 2.5292 -1.0027
H 2.1754 -1.0313 -3.7519
C -0.8240 -0.9480 2.3613
C -2.9515 -0.4443 3.3141
H 0.4962 0.3358 -2.4244
H -0.3672 0.8528 -0.5124
C 2.3981 -0.0729 -3.3021
O 1.6636 -0.8353 -1.2065
H -2.6311 1.0577 0.3252
C -1.7294 -1.0868 3.4042